# Isomers (computed, isolated molecules, 298.15 K)

## C5H7ClFNO3 (±0.2 kcal/mol)

isomer	enthalpy above the lowest of these (kcal/mol)
O=[N+]([O-])[C@H]1O[C@@H](Cl)CC[C@H]1F	4.1
O=[N+]([O-])[C@H]1O[C@@H](Cl)CC[C@@H]1F	1.0
O=[N+]([O-])[C@H]1O[C@H](Cl)CC[C@@H]1F	0.7
O=[N+]([O-])[C@H]1O[C@H](Cl)CC[C@H]1F	0.0

## C8H15NO3 (±0.5 kcal/mol)

isomer	enthalpy above the lowest of these (kcal/mol)
COC/C=C/N(C)CC(=O)OC	18.1
COCCC(=O)/C=C(\O)N(C)C	0.0

## C8H13ClO (±0.5 kcal/mol)

isomer	enthalpy above the lowest of these (kcal/mol)
CC[C@H]1CCC(=O)[C@H](Cl)C1	3.0
CC(=O)[C@H](Cl)CC1CCC1	25.9
Cl[C@H]1CCC[C@H](C2CC2)O1	27.1
CC(C)[C@H]1CC[C@@H](Cl)C1=O	5.4
C=CCC[C@H](Cl)CC(C)=O	19.7
CC[C@H]1CC[C@H](CCl)C1=O	4.1
CC[C@H]1C[C@H](Cl)CCC1=O	0.0
CC(=O)C[C@H](Cl)C1CCC1	23.0

## C9H16O2 (±0.2 kcal/mol)

isomer	enthalpy above the lowest of these (kcal/mol)
CC[C@H]1CCC[C@@H]1C(=O)OC	0.0
CC[C@H]1CCC[C@H]1C(=O)OC	0.7